Calculated bond lengths and angles (isolated molecules, atoms numbered as in the SMILES, hydrogens last)

C=C[C@@H](CC)C[C@H](C=C)C1CCC1:

bond,length (Å)
C1=C2,1.333
C2-C3,1.500
C3-C4,1.537
C4-C5,1.524
C3-C6,1.533
C6-C7,1.531
C7-C8,1.498
C8=C9,1.332
C7-C10,1.521
C10-C11,1.547
C11-C12,1.544
C12-C13,1.545
C13-C10,1.545
C1-H14,1.080
C1-H15,1.083
C2-H16,1.086
C3-H17,1.094
C4-H18,1.092
C4-H19,1.092
C5-H20,1.090
C5-H21,1.090
C5-H22,1.089
C6-H23,1.094
C6-H24,1.094
C7-H25,1.096
C8-H26,1.087
C9-H27,1.081
C9-H28,1.083
C10-H29,1.094
C11-H30,1.088
C11-H31,1.092
C12-H32,1.089
C12-H33,1.087
C13-H34,1.091
C13-H35,1.087

angle,value (degrees)
C1-C2-C3,124.4
C2-C3-C4,111.3
C2-C3-C6,109.7
C4-C3-C6,112.9
C3-C4-C5,114.9
C3-C6-C7,114.9
C6-C7-C8,111.4
C6-C7-C10,109.9
C8-C7-C10,110.2
C7-C8-C9,125.1
C7-C10-C11,118.5
C7-C10-C13,118.9
C11-C10-C13,88.3
C10-C11-C12,88.2

C=C[C@@H](CC)C[C@@H](C=C)[C@@H]1CO1:

bond,length (Å)
C1=C2,1.332
C2-C3,1.499
C3-C4,1.531
C4-C5,1.522
C3-C6,1.535
C6-C7,1.534
C7-C8,1.501
C8=C9,1.332
C7-C10,1.508
C10-C11,1.459
C11-O12,1.433
O12-C10,1.431
C1-H13,1.081
C1-H14,1.082
C2-H15,1.088
C3-H16,1.094
C4-H17,1.095
C4-H18,1.090
C5-H19,1.089
C5-H20,1.090
C5-H21,1.089
C6-H22,1.094
C6-H23,1.094
C7-H24,1.092
C8-H25,1.086
C9-H26,1.082
C9-H27,1.080
C10-H28,1.087
C11-H29,1.083
C11-H30,1.082

angle,value (degrees)
C1-C2-C3,125.0
C2-C3-C4,110.9
C2-C3-C6,108.6
C4-C3-C6,111.9
C3-C4-C5,112.9
C3-C6-C7,115.7
C6-C7-C8,109.9
C6-C7-C10,111.1
C8-C7-C10,109.4
C7-C8-C9,124.5
C7-C10-C11,121.4
C7-C10-O12,116.7
C11-C10-O12,59.4
C10-C11-O12,59.3

C=C[C@@H](CC)C[C@@H](C=C)[C@H]1CO1:

bond,length (Å)
C1=C2,1.332
C2-C3,1.499
C3-C4,1.532
C4-C5,1.521
C3-C6,1.532
C6-C7,1.528
C7-C8,1.501
C8=C9,1.332
C7-C10,1.514
C10-C11,1.462
C11-O12,1.432
O12-C10,1.428
C1-H13,1.081
C1-H14,1.083
C2-H15,1.088
C3-H16,1.095
C4-H17,1.094
C4-H18,1.093
C5-H19,1.091
C5-H20,1.089
C5-H21,1.089
C6-H22,1.093
C6-H23,1.094
C7-H24,1.094
C8-H25,1.087
C9-H26,1.081
C9-H27,1.082
C10-H28,1.086
C11-H29,1.082
C11-H30,1.082

angle,value (degrees)
C1-C2-C3,125.1
C2-C3-C4,110.7
C2-C3-C6,111.0
C4-C3-C6,109.9
C3-C4-C5,113.4
C3-C6-C7,113.6
C6-C7-C8,111.6
C6-C7-C10,113.1
C8-C7-C10,108.8
C7-C8-C9,124.3
C7-C10-C11,124.0
C7-C10-O12,117.8
C11-C10-O12,59.4
C10-C11-O12,59.1

C=C[C@@H](CC)C[C@H](C=C)[C@@H]1CO1:

bond,length (Å)
C1=C2,1.332
C2-C3,1.499
C3-C4,1.534
C4-C5,1.521
C3-C6,1.532
C6-C7,1.525
C7-C8,1.505
C8=C9,1.333
C7-C10,1.510
C10-C11,1.461
C11-O12,1.431
O12-C10,1.429
C1-H13,1.081
C1-H14,1.083
C2-H15,1.088
C3-H16,1.095
C4-H17,1.093
C4-H18,1.094
C5-H19,1.089
C5-H20,1.089
C5-H21,1.091
C6-H22,1.094
C6-H23,1.094
C7-H24,1.095
C8-H25,1.084
C9-H26,1.081
C9-H27,1.080
C10-H28,1.087
C11-H29,1.083
C11-H30,1.083

angle,value (degrees)
C1-C2-C3,125.5
C2-C3-C4,110.6
C2-C3-C6,110.7
C4-C3-C6,109.5
C3-C4-C5,113.6
C3-C6-C7,114.8
C6-C7-C8,113.8
C6-C7-C10,110.8
C8-C7-C10,108.2
C7-C8-C9,126.4
C7-C10-C11,122.3
C7-C10-O12,115.9
C11-C10-O12,59.3
C10-C11-O12,59.2

C=C[C@@H](CC)C[C@@H](C=C)OC(C)=O:

bond,length (Å)
C1=C2,1.332
C2-C3,1.500
C3-C4,1.532
C4-C5,1.522
C3-C6,1.533
C6-C7,1.521
C7-C8,1.494
C8=C9,1.331
C7-O10,1.450
O10-C11,1.345
C11-C12,1.500
C11=O13,1.205
C1-H14,1.080
C1-H15,1.083
C2-H16,1.087
C3-H17,1.095
C4-H18,1.090
C4-H19,1.095
C5-H20,1.091
C5-H21,1.089
C5-H22,1.089
C6-H23,1.094
C6-H24,1.093
C7-H25,1.087
C8-H26,1.084
C9-H27,1.082
C9-H28,1.080
C12-H29,1.089
C12-H30,1.087
C12-H31,1.084

angle,value (degrees)
C1-C2-C3,125.1
C2-C3-C4,110.8
C2-C3-C6,109.0
C4-C3-C6,112.0
C3-C4-C5,112.7
C3-C6-C7,114.9
C6-C7-C8,111.8
C6-C7-O10,108.1
C8-C7-O10,106.7
C7-C8-C9,123.3
C7-O10-C11,117.4
O10-C11-C12,110.5
O10-C11-O13,124.5
C12-C11-O13,125.0

C=C[C@@H](CC)C[C@H](C=C)OC(C)=O:

bond,length (Å)
C1=C2,1.332
C2-C3,1.499
C3-C4,1.531
C4-C5,1.522
C3-C6,1.532
C6-C7,1.513
C7-C8,1.499
C8=C9,1.331
C7-O10,1.453
O10-C11,1.345
C11-C12,1.501
C11=O13,1.205
C1-H14,1.080
C1-H15,1.083
C2-H16,1.088
C3-H17,1.093
C4-H18,1.092
C4-H19,1.094
C5-H20,1.089
C5-H21,1.089
C5-H22,1.091
C6-H23,1.093
C6-H24,1.092
C7-H25,1.091
C8-H26,1.083
C9-H27,1.081
C9-H28,1.080
C12-H29,1.089
C12-H30,1.084
C12-H31,1.087

angle,value (degrees)
C1-C2-C3,125.0
C2-C3-C4,111.1
C2-C3-C6,110.6
C4-C3-C6,109.9
C3-C4-C5,113.3
C3-C6-C7,113.4
C6-C7-C8,115.8
C6-C7-O10,106.2
C8-C7-O10,108.4
C7-C8-C9,125.6
C7-O10-C11,116.3
O10-C11-C12,110.7
O10-C11-O13,124.0
C12-C11-O13,125.2